## Geometry of CC[C@@H](C)c1ccc(S(N)(=O)=O)nc1, C9H14N2O2S (computed, isolated molecules, Å, at the energy minimum)

28
C9H14N2O2S
S 3.1386 -1.8369 1.4582
H -2.7620 -1.1671 -1.2655
H -0.0650 2.7200 0.2539
C 0.4662 -0.2089 -0.8264
H -0.8844 2.0048 -2.0011
N 3.3004 -3.1360 0.4784
H -2.5089 2.5006 -1.5850
H -0.8778 4.0551 -0.5561
C -2.5242 -0.1825 -1.6661
H 3.4619 -3.9769 1.0111
H 3.9642 -2.9826 -0.2652
H -1.4106 -0.1252 1.9713
H -2.5957 0.8296 0.2189
C -1.5831 2.1004 -1.1659
C -1.8834 0.7083 -0.6027
H 0.4588 0.0549 -1.8770
C 0.5805 -0.9172 1.7984
H -1.8514 -0.3184 -2.5134
C -1.0249 3.0644 -0.1299
H -1.7064 3.1614 0.7163
C -0.6510 0.0573 -0.0254
H 0.6844 -1.2258 2.8269
C -0.5730 -0.3101 1.3114
O 2.9144 -2.3388 2.7770
H -3.4428 0.2707 -2.0376
O 4.1782 -0.9034 1.1793
C 1.6142 -1.1178 0.9013
N 1.5830 -0.7799 -0.3850

Rotational constants (GHz): 1.493, 0.296, 0.289